## Computed acidities (isolated molecules, 298.15 K, ±0.02 eV)

### CCCC(=O)N(C)CS(C)(=O)=O

| ion formed | atom | deprotonation enthalpy (eV) |
| --- | --- | --- |
| CCCC(=O)N(C)[CH-]S(C)(=O)=O | C | 15.488 |
| CC[CH-]C(=O)N(C)CS(C)(=O)=O | C | 15.539 |
| [CH2-]S(=O)(=O)CN(C)C(=O)CCC | C | 15.558 |

### CCCC(=O)N(C)Cc1ccccc1

| ion formed | atom | deprotonation enthalpy (eV) |
| --- | --- | --- |
| CC[CH-]C(=O)N(C)Cc1ccccc1 | C | 16.050 |

### CCCN(C)C(=O)CBr

| ion formed | atom | deprotonation enthalpy (eV) |
| --- | --- | --- |
| CCCN(C)C(=O)[CH-]Br | C | 15.871 |

### CCCN(C)C(=O)CC

| ion formed | atom | deprotonation enthalpy (eV) |
| --- | --- | --- |
| C[CH-]C(=O)N(C)CCC | C | 16.320 |

### CCCN(C)C(=O)CC#N

| ion formed | atom | deprotonation enthalpy (eV) |
| --- | --- | --- |
| CCCN(C)C(=O)[CH-]C#N | C | 15.038 |

### CCCN(C)C(=O)CC(=O)O

| ion formed | atom | deprotonation enthalpy (eV) |
| --- | --- | --- |
| CCCN(C)C(=O)CC(=O)[O-] | O | 14.639 |
| CCCN(C)C(=O)[CH-]C(=O)O | C | 14.785 |

### CCCN(C)C(=O)CC(=O)OC

| ion formed | atom | deprotonation enthalpy (eV) |
| --- | --- | --- |
| CCCN(C)C(=O)[CH-]C(=O)OC | C | 15.260 |

### CCCN(C)C(=O)CC(C)(C)C

| ion formed | atom | deprotonation enthalpy (eV) |
| --- | --- | --- |
| CCCN(C)C(=O)[CH-]C(C)(C)C | C | 16.104 |

### CCCN(C)C(=O)CC(C)=O

| ion formed | atom | deprotonation enthalpy (eV) |
| --- | --- | --- |
| CCCN(C)C(=O)[CH-]C(C)=O | C | 15.130 |
| [CH2-]C(=O)CC(=O)N(C)CCC | C | 15.593 |

### CCCN(C)C(=O)CC(C)C

| ion formed | atom | deprotonation enthalpy (eV) |
| --- | --- | --- |
| CCCN(C)C(=O)[CH-]C(C)C | C | 16.186 |

### CCCN(C)C(=O)CC(N)=O

| ion formed | atom | deprotonation enthalpy (eV) |
| --- | --- | --- |
| CCCN(C)C(=O)[CH-]C(N)=O | C | 15.164 |
| CCCN(C)C(=O)CC([NH-])=O | N | 15.328 |

### CCCN(C)C(=O)CC1CC1

| ion formed | atom | deprotonation enthalpy (eV) |
| --- | --- | --- |
| CCCN(C)C(=O)[CH-]C1CC1 | C | 16.161 |